Enthalpies of isomers (calculated, gas phase, 298.15 K, ±0.2 kcal/mol)

C11H13N

isomer,ΔH relative to the lowest isomer listed (kcal/mol)
C=C[C@@H]1C[C@H]1c1ccc(N)cc1,0.0
C=C[C@@H]1C[C@@H]1c1ccc(N)cc1,0.2

C12H21N3S

isomer,ΔH relative to the lowest isomer listed (kcal/mol)
CC(C)(C)[C@@H]1CC[C@@H]1CCCc1nnsn1,4.4
CC(C)(C)[C@@H]1CC[C@H]1CCCc1nnsn1,0.0

C11H12OS

isomer,ΔH relative to the lowest isomer listed (kcal/mol)
C=CC[C@@H](C=O)/C=C/c1cccs1,0.0
C=CC[C@@H](C=O)/C=C\c1cccs1,2.0